Dissociation curves of ethane (CC) and carbon disulfide (S=C=S), C···S, computed (gas phase, molecules kept rigid in the shapes that they have in contact, zero with the same shapes far apart, from a machine-learned potential, ±0.1 kcal/mol):

distance (Å),energy (kcal/mol)
3.47,-0.8
3.67,-1.6
3.87,-1.8
4.07,-1.7
4.27,-1.5
4.57,-1.2
4.87,-0.9
5.37,-0.5
5.87,-0.3
6.87,-0.1
7.87,0.0
9.87,0.0